**Enthalpies of isomers of C7H12O3, computed (gas phase, 298.15 K, machine-learned potential, ±0.8 kJ/mol)**

isomer: relative enthalpy (kJ/mol)
C/C(=C/CCO)CC(=O)O: 0.0
C/C(=C\CCO)CC(=O)O: 4.6